Proton affinities of C=CC=C(C(N)=O)C(=O)C(C)C (computed, gas phase, 298.15 K, ±2 kJ/mol)

ion formed                    atom  proton affinity (kJ/mol)
C=CC=C(C(=O)C(C)C)C(N)=[OH+]  O     911
C=CC=C(C(N)=O)C(=[OH+])C(C)C  O     904